Acidities (calculated, isolated molecules, 298.15 K, machine-learned potential, ±1.9 kJ/mol):

C#CCC=NN:

ion formed,atom,deprotonation enthalpy (kJ/mol)
C#CCC=N[NH-],N,1535
[C-]#CCC=NN,C,1552

C#CCC(=O)CS:

ion formed,atom,deprotonation enthalpy (kJ/mol)
C#C[CH-]C(=O)CS,C,1423
C#CCC(=O)C[S-],S,1425
C#CCC(=O)[CH-]S,C,1467
[C-]#CCC(=O)CS,C,1525

NC1CCSC(F)C1N:

ion formed,atom,deprotonation enthalpy (kJ/mol)
[NH-]C1C(N)CCSC1F,N,1599
[NH-]C1CCSC(F)C1N,N,1602

CS(=O)C1CC1=O:

ion formed,atom,deprotonation enthalpy (kJ/mol)
CS(=O)C1[CH-]C1=O,C,1449
CS(=O)[C-]1CC1=O,C,1455
[CH2-]S(=O)C1CC1=O,C,1532

C=CC1NC1CCO:

ion formed,atom,deprotonation enthalpy (kJ/mol)
C=CC1NC1CC[O-],O,1536
C=CC1[N-]C1CCO,N,1545

CP(C)C=CC(=O)O:

ion formed,atom,deprotonation enthalpy (kJ/mol)
CP(C)C=CC(=O)[O-],O,1419